# Tautomeric equilibria, computed (gas phase, 298.15 K, ±0.018 eV)

| tautomer A | tautomer B | ΔH (A to B) (eV) | ΔG (A to B) (eV) |
| --- | --- | --- | --- |
| OC(O)=CSCC1CC1 | O=C(O)CSCC1CC1 | -0.825 | -0.818 |